**Bond dissociation enthalpy by substituent (computed, isolated molecules, 298.15 K, machine-learned potential, ±2 kJ/mol)**

{"substituent": "4-nitrophenyl", "molecule": "CC(C)(C)CSSCc1ccc([N+](=O)[O-])cc1", "product": "CC(C)(C)CSS[CH]c1ccc([N+](=O)[O-])cc1 + [H]", "bond_dissociation_enthalpy_kj_per_mol": 360}
{"substituent": "mercapto", "molecule": "CC(C)(C)CSSCS", "product": "CC(C)(C)CSS[CH]S + [H]", "bond_dissociation_enthalpy_kj_per_mol": 370}
{"substituent": "dimethylphosphino", "molecule": "CP(C)CSSCC(C)(C)C", "product": "CP(C)[CH]SSCC(C)(C)C + [H]", "bond_dissociation_enthalpy_kj_per_mol": 375}
{"substituent": "acetamido", "molecule": "CC(=O)NCSSCC(C)(C)C", "product": "CC(=O)N[CH]SSCC(C)(C)C + [H]", "bond_dissociation_enthalpy_kj_per_mol": 381}
{"substituent": "fluoromethyl", "molecule": "CC(C)(C)CSSCCF", "product": "CC(C)(C)CSS[CH]CF + [H]", "bond_dissociation_enthalpy_kj_per_mol": 392}
{"substituent": "tert-butyl", "molecule": "CC(C)(C)CSSCC(C)(C)C", "product": "CC(C)(C)[CH]SSCC(C)(C)C + [H]", "bond_dissociation_enthalpy_kj_per_mol": 393}
{"substituent": "H", "molecule": "CSSCC(C)(C)C", "product": "[CH2]SSCC(C)(C)C + [H]", "bond_dissociation_enthalpy_kj_per_mol": 398}

{"substituent": "4-chlorophenyl", "molecule": "O=NC(CCl)c1ccc(Cl)cc1", "product": "O=N[CH]c1ccc(Cl)cc1 + [CH2]Cl", "bond_dissociation_enthalpy_kj_per_mol": 227}
{"substituent": "4-fluorophenyl", "molecule": "O=NC(CCl)c1ccc(F)cc1", "product": "O=N[CH]c1ccc(F)cc1 + [CH2]Cl", "bond_dissociation_enthalpy_kj_per_mol": 227}
{"substituent": "2-thienyl", "molecule": "O=NC(CCl)c1cccs1", "product": "O=N[CH]c1cccs1 + [CH2]Cl", "bond_dissociation_enthalpy_kj_per_mol": 229}
{"substituent": "2-furyl", "molecule": "O=NC(CCl)c1ccco1", "product": "O=N[CH]c1ccco1 + [CH2]Cl", "bond_dissociation_enthalpy_kj_per_mol": 231}
{"substituent": "cyano", "molecule": "N#CC(CCl)N=O", "product": "N#C[CH]N=O + [CH2]Cl", "bond_dissociation_enthalpy_kj_per_mol": 232}
{"substituent": "methyl", "molecule": "CC(CCl)N=O", "product": "C[CH]N=O + [CH2]Cl", "bond_dissociation_enthalpy_kj_per_mol": 238}
{"substituent": "H", "molecule": "O=NCCCl", "product": "[CH2]N=O + [CH2]Cl", "bond_dissociation_enthalpy_kj_per_mol": 241}
{"substituent": "phenoxy", "molecule": "O=NC(CCl)Oc1ccccc1", "product": "O=N[CH]Oc1ccccc1 + [CH2]Cl", "bond_dissociation_enthalpy_kj_per_mol": 246}

{"substituent": "acetamido", "molecule": "CC(=O)NCNc1cccc(C2CC2)c1", "product": "CC(=O)NCNc1[c]ccc(C2CC2)c1 + [H]", "bond_dissociation_enthalpy_kj_per_mol": 467}
{"substituent": "carboxy", "molecule": "O=C(O)CNc1cccc(C2CC2)c1", "product": "O=C(O)CNc1[c]ccc(C2CC2)c1 + [H]", "bond_dissociation_enthalpy_kj_per_mol": 469}
{"substituent": "mercapto", "molecule": "SCNc1cccc(C2CC2)c1", "product": "SCNc1[c]ccc(C2CC2)c1 + [H]", "bond_dissociation_enthalpy_kj_per_mol": 470}
{"substituent": "nitro", "molecule": "O=[N+]([O-])CNc1cccc(C2CC2)c1", "product": "O=[N+]([O-])CNc1[c]ccc(C2CC2)c1 + [H]", "bond_dissociation_enthalpy_kj_per_mol": 470}
{"substituent": "methylsulfonyl", "molecule": "CS(=O)(=O)CNc1cccc(C2CC2)c1", "product": "CS(=O)(=O)CNc1[c]ccc(C2CC2)c1 + [H]", "bond_dissociation_enthalpy_kj_per_mol": 470}
{"substituent": "trifluoromethyl", "molecule": "FC(F)(F)CNc1cccc(C2CC2)c1", "product": "FC(F)(F)CNc1[c]ccc(C2CC2)c1 + [H]", "bond_dissociation_enthalpy_kj_per_mol": 472}
{"substituent": "isopropyl", "molecule": "CC(C)CNc1cccc(C2CC2)c1", "product": "CC(C)CNc1[c]ccc(C2CC2)c1 + [H]", "bond_dissociation_enthalpy_kj_per_mol": 472}
{"substituent": "ethyl", "molecule": "CCCNc1cccc(C2CC2)c1", "product": "CCCNc1[c]ccc(C2CC2)c1 + [H]", "bond_dissociation_enthalpy_kj_per_mol": 472}
{"substituent": "tert-butyl", "molecule": "CC(C)(C)CNc1cccc(C2CC2)c1", "product": "CC(C)(C)CNc1[c]ccc(C2CC2)c1 + [H]", "bond_dissociation_enthalpy_kj_per_mol": 472}
{"substituent": "acetoxy", "molecule": "CC(=O)OCNc1cccc(C2CC2)c1", "product": "CC(=O)OCNc1[c]ccc(C2CC2)c1 + [H]", "bond_dissociation_enthalpy_kj_per_mol": 472}
{"substituent": "ethynyl", "molecule": "C#CCNc1cccc(C2CC2)c1", "product": "C#CCNc1[c]ccc(C2CC2)c1 + [H]", "bond_dissociation_enthalpy_kj_per_mol": 472}
{"substituent": "cyclopropyl", "molecule": "c1cc(NCC2CC2)cc(C2CC2)c1", "product": "[c]1ccc(C2CC2)cc1NCC1CC1 + [H]", "bond_dissociation_enthalpy_kj_per_mol": 472}
{"substituent": "methoxy", "molecule": "COCNc1cccc(C2CC2)c1", "product": "COCNc1[c]ccc(C2CC2)c1 + [H]", "bond_dissociation_enthalpy_kj_per_mol": 473}
{"substituent": "acetyl", "molecule": "CC(=O)CNc1cccc(C2CC2)c1", "product": "CC(=O)CNc1[c]ccc(C2CC2)c1 + [H]", "bond_dissociation_enthalpy_kj_per_mol": 473}
{"substituent": "formyl", "molecule": "O=CCNc1cccc(C2CC2)c1", "product": "O=CCNc1[c]ccc(C2CC2)c1 + [H]", "bond_dissociation_enthalpy_kj_per_mol": 473}
{"substituent": "H", "molecule": "CNc1cccc(C2CC2)c1", "product": "CNc1[c]ccc(C2CC2)c1 + [H]", "bond_dissociation_enthalpy_kj_per_mol": 473}
{"substituent": "cyano", "molecule": "N#CCNc1cccc(C2CC2)c1", "product": "N#CCNc1[c]ccc(C2CC2)c1 + [H]", "bond_dissociation_enthalpy_kj_per_mol": 473}
{"substituent": "bromo", "molecule": "BrCNc1cccc(C2CC2)c1", "product": "BrCNc1[c]ccc(C2CC2)c1 + [H]", "bond_dissociation_enthalpy_kj_per_mol": 474}
{"substituent": "hydroxy", "molecule": "OCNc1cccc(C2CC2)c1", "product": "OCNc1[c]ccc(C2CC2)c1 + [H]", "bond_dissociation_enthalpy_kj_per_mol": 475}
{"substituent": "methoxycarbonyl", "molecule": "COC(=O)CNc1cccc(C2CC2)c1", "product": "COC(=O)CNc1[c]ccc(C2CC2)c1 + [H]", "bond_dissociation_enthalpy_kj_per_mol": 476}